**Calculated acidities (gas phase, 298.15 K, ±2 kJ/mol)**

**NCc1ccc(C2CC2)o1**

ion formed: atom, deprotonation enthalpy (kJ/mol)
- [NH-]Cc1ccc(C2CC2)o1: N, 1644.4

**Fc1ccc(C2CCN2)cc1**

- Fc1ccc(C2CC[N-]2)cc1: N, 1606.1

**N#CCSCCl**

- N#C[CH-]SCCl: C, 1463.7

**Cc1oc(NC2CCCC(C(C)(C)C)S2)nc1C=CN**

- Cc1oc([N-]C2CCCC(C(C)(C)C)S2)nc1C=CN: N, 1453.3
- Cc1oc(NC2CCCC(C(C)(C)C)S2)nc1C=C[NH-]: N, 1536.6